# Calculated heats of reaction (gas phase, 298.15 K, machine-learned potential, ±4 kJ/mol)

{"reaction": "CC(=O)c1cccc(C(C)(C)C)c1 + CC(N)=O ⇌ CC(C)(C)c1cccc(C(=O)CC(N)=O)c1 + C", "type": "reverse of the exchange of groups with methane", "delta_h_kj_per_mol": -14}
{"reaction": "CC(C)(C)c1cccc(C(=O)CC(=O)O)c1 + N ⇌ CC(C)(C)c1cccc(C(=O)CC(N)=O)c1 + O", "type": "reverse of the hydrolysis of the C(=O)-N bond", "delta_h_kj_per_mol": -14}
{"reaction": "CC(C)(C)c1cccc(C(CC(N)=O)=NO)c1 + O ⇌ CC(C)(C)c1cccc(C(=O)CC(N)=O)c1 + NO", "type": "reverse of the oxime formation", "delta_h_kj_per_mol": 45}
{"reaction": "CC(C)(C)c1cccc(C(O)(C#N)CC(N)=O)c1 ⇌ CC(C)(C)c1cccc(C(=O)CC(N)=O)c1 + C#N", "type": "reverse of the addition of hydrogen cyanide to the carbonyl group", "delta_h_kj_per_mol": 40}
{"reaction": "CC(C)(CCl)c1cccc(C(=O)CC(N)=O)c1 + Cl ⇌ CC(C)(C)c1cccc(C(=O)CC(N)=O)c1 + ClCl", "type": "reverse of the chlorination of a saturated carbon", "delta_h_kj_per_mol": 119}
{"reaction": "CCC(=O)c1cccc(C(C)(C)C)c1 + NC=O ⇌ CC(C)(C)c1cccc(C(=O)CC(N)=O)c1 + C", "type": "reverse of the exchange of groups with methane", "delta_h_kj_per_mol": -38}
{"reaction": "CC(C)(C)c1cccc(C(O)CC(N)=O)c1 ⇌ CC(C)(C)c1cccc(C(=O)CC(N)=O)c1 + [H][H]", "type": "reverse of the hydrogenation of the C=O bond", "delta_h_kj_per_mol": 57}
{"reaction": "CN=C(CC(N)=O)c1cccc(C(C)(C)C)c1 + O ⇌ CC(C)(C)c1cccc(C(=O)CC(N)=O)c1 + CN", "type": "reverse of the imine formation with methylamine", "delta_h_kj_per_mol": -4}
{"reaction": "COC(O)(CC1CC1)c1cccc(C(C)(C)C)c1 ⇌ CC(C)(C)c1cccc(C(=O)CC2CC2)c1 + CO", "type": "reverse of the addition of methanol to the carbonyl group", "delta_h_kj_per_mol": 37}
{"reaction": "CC(C)(C)c1cccc(C(=O)CC2(Cl)CC2)c1 + Cl ⇌ CC(C)(C)c1cccc(C(=O)CC2CC2)c1 + ClCl", "type": "reverse of the chlorination of a saturated carbon", "delta_h_kj_per_mol": 121}
{"reaction": "CC(=O)c1cccc(C(C)(C)C)c1 + CC1CC1 ⇌ CC(C)(C)c1cccc(C(=O)CC2CC2)c1 + C", "type": "reverse of the exchange of groups with methane", "delta_h_kj_per_mol": -9}
{"reaction": "CC(C)(C)c1cccc(C(CC2CC2)=NO)c1 + O ⇌ CC(C)(C)c1cccc(C(=O)CC2CC2)c1 + NO", "type": "reverse of the oxime formation", "delta_h_kj_per_mol": 41}
{"reaction": "CC(C)(C)c1cccc(C(O)CC2CC2)c1 ⇌ CC(C)(C)c1cccc(C(=O)CC2CC2)c1 + [H][H]", "type": "reverse of the hydrogenation of the C=O bond", "delta_h_kj_per_mol": 55}
{"reaction": "CC(C)(C)c1cccc(C(=O)C(Cl)C2CC2)c1 + Cl ⇌ CC(C)(C)c1cccc(C(=O)CC2CC2)c1 + ClCl", "type": "reverse of the chlorination of a saturated carbon", "delta_h_kj_per_mol": 118}
{"reaction": "CC(C)(C)c1cc(C(=O)CC2CC2)cc([N+](=O)[O-])c1 + O ⇌ CC(C)(C)c1cccc(C(=O)CC2CC2)c1 + O[N+](=O)[O-]", "type": "reverse of the nitration of the aromatic ring with nitric acid", "delta_h_kj_per_mol": 129}
{"reaction": "CC + CC(C)c1cccc(C(=O)CC2CC2)c1 ⇌ CC(C)(C)c1cccc(C(=O)CC2CC2)c1 + C", "type": "reverse of the exchange of groups with methane", "delta_h_kj_per_mol": -16}
{"reaction": "CC(C)(C)c1cccc(C(O)(C#N)CCN)c1 ⇌ CC(C)(C)c1cccc(C(=O)CCN)c1 + C#N", "type": "reverse of the addition of hydrogen cyanide to the carbonyl group", "delta_h_kj_per_mol": 34}
{"reaction": "CN=C(CCN)c1cccc(C(C)(C)C)c1 + O ⇌ CC(C)(C)c1cccc(C(=O)CCN)c1 + CN", "type": "reverse of the imine formation with methylamine", "delta_h_kj_per_mol": -8}
{"reaction": "COC(O)(CCN)c1cccc(C(C)(C)C)c1 ⇌ CC(C)(C)c1cccc(C(=O)CCN)c1 + CO", "type": "reverse of the addition of methanol to the carbonyl group", "delta_h_kj_per_mol": 23}
{"reaction": "CC(C)(C)c1cccc(C(O)CCN)c1 ⇌ CC(C)(C)c1cccc(C(=O)CCN)c1 + [H][H]", "type": "reverse of the hydrogenation of the C=O bond", "delta_h_kj_per_mol": 56}
{"reaction": "CC(C)(C)c1cccc(C(O)(O)CCN)c1 ⇌ CC(C)(C)c1cccc(C(=O)CCN)c1 + O", "type": "reverse of the hydration of the carbonyl group", "delta_h_kj_per_mol": 24}
{"reaction": "CC(C)(C)c1cc(C(=O)CCN)cc([N+](=O)[O-])c1 + O ⇌ CC(C)(C)c1cccc(C(=O)CCN)c1 + O[N+](=O)[O-]", "type": "reverse of the nitration of the aromatic ring with nitric acid", "delta_h_kj_per_mol": 125}
{"reaction": "CC(C)(C)c1ccc(Cl)c(C(=O)CCN)c1 + Cl ⇌ CC(C)(C)c1cccc(C(=O)CCN)c1 + ClCl", "type": "reverse of the chlorination of the aromatic ring", "delta_h_kj_per_mol": 103}
{"reaction": "CC(C)(C)c1cc(C(=O)CCN)ccc1Cl + Cl ⇌ CC(C)(C)c1cccc(C(=O)CCN)c1 + ClCl", "type": "reverse of the chlorination of the aromatic ring", "delta_h_kj_per_mol": 109}
{"reaction": "CC(C)(C)c1cc(C(=O)CCO)cc([N+](=O)[O-])c1 + O ⇌ CC(C)(C)c1cccc(C(=O)CCO)c1 + O[N+](=O)[O-]", "type": "reverse of the nitration of the aromatic ring with nitric acid", "delta_h_kj_per_mol": 127}
{"reaction": "CC(C)(C)c1cccc(C(=O)CCO)c1Cl + Cl ⇌ CC(C)(C)c1cccc(C(=O)CCO)c1 + ClCl", "type": "reverse of the chlorination of the aromatic ring", "delta_h_kj_per_mol": 86}
{"reaction": "CC(C)(C)c1cccc(C=O)c1 + CCCO ⇌ CC(C)(C)c1cccc(C(=O)CCO)c1 + C", "type": "reverse of the exchange of groups with methane", "delta_h_kj_per_mol": -45}
{"reaction": "C=CC(=O)c1cccc(C(C)(C)C)c1 + O ⇌ CC(C)(C)c1cccc(C(=O)CCO)c1", "type": "reverse of the loss of water", "delta_h_kj_per_mol": -48}
{"reaction": "CC(C)(C)c1cccc(C(=O)CC=O)c1 + [H][H] ⇌ CC(C)(C)c1cccc(C(=O)CCO)c1", "type": "reverse of the loss of hydrogen from the alcohol", "delta_h_kj_per_mol": -86}
{"reaction": "CC(C)(C)c1cccc(C(O)(O)CCO)c1 ⇌ CC(C)(C)c1cccc(C(=O)CCO)c1 + O", "type": "reverse of the hydration of the carbonyl group", "delta_h_kj_per_mol": 14}
{"reaction": "CC(C)(C)c1cccc(C(CCO)=NO)c1 + O ⇌ CC(C)(C)c1cccc(C(=O)CCO)c1 + NO", "type": "reverse of the oxime formation", "delta_h_kj_per_mol": 31}
{"reaction": "CC(C)(CCl)c1cccc(C(=O)CCO)c1 + Cl ⇌ CC(C)(C)c1cccc(C(=O)CCO)c1 + ClCl", "type": "reverse of the chlorination of a saturated carbon", "delta_h_kj_per_mol": 119}